Isomers, calculated (isolated molecules, 298.15 K)

C7H10O2 (±0.008 eV):

isomer	relative enthalpy (eV)
CO/C=C/C=C\C=C\O	0.041
CO/C=C/C=C\C=C/O	0.015
CO/C=C/C=C/C=C\O	0.000
CO/C=C/C=C/C=C/O	0.000

C5H10ClNO (±0.016 eV):

isomer	relative enthalpy (eV)
CN(/C=C/Cl)CCO	0.057
NC/C=C/OCCCl	0.000

C6H12N2O3S (±0.02 eV):

isomer	relative enthalpy (eV)
CS(=O)(=O)[C@H]1CCN(N)C(=O)C1	0.709
CS(=O)(=O)NC(=O)NC1CCC1	0.282
CS(=O)(=O)N1C[C@H](CN)CC1=O	0.069
CS(=O)(=O)N1CC[C@H](N)CC1=O	0.023
CS(=O)(=O)[C@H]1CC(=O)N(CN)C1	0.000

C8H16OS (±0.009 eV):

isomer	relative enthalpy (eV)
CS[C@H]1CCCC[C@H]1CO	0.067
CS[C@H]1CCCC[C@@H]1CO	0.000

C13H19N3O3S (±0.013 eV):

isomer	relative enthalpy (eV)
CN[C@H]1C[C@H](C(=O)N[C@@H]2CNCO2)c2ccsc2[C@@H]1O	0.121
CN[C@H]1C[C@H](C(=O)N[C@@H]2CNCO2)c2ccsc2[C@H]1O	0.041
CN[C@H]1C[C@@H](C(=O)N[C@H]2CNCO2)c2ccsc2[C@H]1O	0.040
CN[C@H]1C[C@H](C(=O)N[C@H]2CNCO2)c2ccsc2[C@H]1O	0.000

C8H15N2P (±0.02 eV):

isomer	relative enthalpy (eV)
CN(C)c1ccc(P(C)C)[nH]1	0.683
CC(C)c1cc(P(C)C)[nH]n1	0.322
CP(C)[C@]1(N)CCC[C@H]1C#N	0.207
CC(C)n1ccnc1P(C)C	0.000

C6H9N3 (±0.018 eV):

isomer	relative enthalpy (eV)
[N-]=[N+]=N/C=C\C1CCC1	3.484
CC(C)c1ccnnn1	2.208
Cc1cncnc1CN	0.532
NCNc1ccccn1	0.431
NCc1ccncc1N	0.423
CCc1cnc(N)nc1	0.000

C13H14ClNOS (±0.03 eV):

isomer	relative enthalpy (eV)
C=C[C@H](NC(C)=O)S/C=C/c1ccc(Cl)cc1	0.122
C=C[C@H](S/C=C\NC(C)=O)c1ccc(Cl)cc1	0.000